Computed geometry (gas phase, Å, at the energy minimum)

**C=C/C=C(\C(=O)[SiH3])C(F)F, C6H8F2OSi**

18
C=C/C=C(\C(=O)[SiH3])C(F)F
C 1.541 -1.608 -2.717
H -0.546 1.864 2.856
F -0.510 -2.186 1.616
H 0.839 0.330 -2.263
H -0.207 3.632 1.246
C 0.958 -0.690 -1.933
Si -0.923 2.378 1.524
C 0.459 -1.059 -0.624
H -2.379 2.579 1.458
H 1.644 -2.636 -2.394
O -0.391 1.717 -1.007
C -0.571 -0.835 1.605
H 1.918 -1.353 -3.696
H 0.620 -2.093 -0.340
C -0.159 -0.267 0.278
F -1.872 -0.488 1.851
C -0.438 1.184 0.094
H 0.018 -0.469 2.446

Rotational constants (GHz): 1.367, 0.841, 0.546

**CCO[C@H]1C[C@H](O)C[C@H]1C(F)F, C8H14F2O2**

26
CCO[C@H]1C[C@H](O)C[C@H]1C(F)F
H 1.117 3.468 -0.737
C 0.347 -2.239 0.062
C 0.404 -1.382 1.326
H 1.325 -0.796 1.335
H -0.737 2.140 -1.759
C 1.314 2.781 -1.557
H -1.637 0.336 -0.706
O -0.605 -3.293 0.197
H 0.364 -1.979 2.236
H 1.322 -2.655 -0.197
H -0.998 -1.813 -1.555
C -0.194 -1.303 -1.028
H 0.575 -1.043 -1.753
F -0.931 0.239 3.388
C -0.796 -0.456 1.153
H -1.718 -1.026 1.285
H 0.447 1.017 -2.437
H 2.298 2.339 -1.409
H 0.030 1.355 2.046
C -0.687 -0.033 -0.312
H 1.323 3.344 -2.489
F -1.948 1.454 1.879
C -0.836 0.701 2.107
H -0.315 -3.870 0.907
C 0.257 1.706 -1.607
O 0.278 1.008 -0.375

Rotational constants (GHz): 0.930, 0.771, 0.482

**CCO[C@H]1C[C@H](O)C[C@@H]1C(F)F, C8H14F2O2**

26
CCO[C@H]1C[C@H](O)C[C@@H]1C(F)F
C 0.046 0.466 0.204
H 0.189 -1.756 3.490
H 0.003 -1.617 -0.422
H -1.722 0.176 2.078
H 2.441 1.348 -2.025
C -0.599 -1.005 3.496
H 2.134 0.874 0.358
H -0.859 1.084 0.196
H -1.556 0.354 -2.141
C -0.060 -0.634 -0.889
H -1.293 -1.433 1.501
C 1.276 1.294 -0.170
H 1.182 2.342 0.116
F -1.443 -1.596 -2.529
H 0.585 2.756 -2.225
H 0.891 -0.629 -2.879
C 1.443 1.091 -1.665
H -0.258 -0.152 4.079
F -2.406 -0.787 -0.744
H 1.978 -0.975 -1.535
C 1.118 -0.381 -1.845
O 0.243 -0.045 1.503
C -1.377 -0.584 -1.619
O 0.455 1.821 -2.398
H -1.478 -1.429 3.979
C -0.933 -0.583 2.087

Rotational constants (GHz): 1.120, 0.711, 0.499